Electron affinities of radicals, computed (isolated molecules, 298.15 K, ±0.02 eV):

radical: anion; electron affinity (eV)
CC(C)(C)c1cnc(C([NH])=O)nc1: CC(C)(C)c1cnc(C([NH-])=O)nc1; 2.811
CC(C)(C)c1cnc(C[O])nc1: CC(C)(C)c1cnc(C[O-])nc1; 1.994
CC(C)(C)c1cnc([NH])nc1: CC(C)(C)c1cnc([NH-])nc1; 2.327
CC(C)(C)c1cnc([O])nc1: CC(C)(C)c1cnc([O-])nc1; 3.077
[CH2]S(=O)(=O)c1ncc(C(C)(C)C)cn1: [CH2-]S(=O)(=O)c1ncc(C(C)(C)C)cn1; 2.355
CC(C)(C)c1cnc([S])nc1: CC(C)(C)c1cnc([S-])nc1; 2.704